# Deprotonation enthalpies (computed, gas phase, 298.15 K, from a machine-learned potential, ±1.9 kJ/mol)

## NC(=O)C1OCOO1

ion formed: atom, deprotonation enthalpy (kJ/mol)
[NH-]C(=O)C1OCOO1: N, 1476

## NC(=O)c1ccon1

[NH-]C(=O)c1ccon1: N, 1484